## Isomers of C15H15N5O, computed (gas phase, 298.15 K, from a machine-learned potential, ±4 kJ/mol)

| isomer | relative enthalpy (kJ/mol) |
| --- | --- |
| N#Cc1nc(C(=O)Nc2cccc3c2CCCCC3)n[nH]1 | 0 |
| N#C[C@@H]1CC[C@H](Oc2cc(/N=N/c3ccccc3)c[nH]2)N1 | 184 |
| c1ccc(CNc2cccc(CNc3conn3)c2)nc1 | 192 |
| C#Cc1cccc2[nH]nc(Cc3ncc(OCN)n3C)c12 | 214 |
| c1cnc2c(n1)CCN[C@@H]2CCc1ccc2nonc2c1 | 240 |
| COc1ncnnc1/N=C/[C@@H]1CC[C@@H]1C#Cc1cc[nH]c1 | 397 |